Electron affinities of radicals (computed, gas phase, 298.15 K, ±1.9 kJ/mol):

radical: anion, electron affinity (kJ/mol)
- N=C=N[CH]C=O: N=C=N[CH-]C=O, 192.6
- N=C=NC[CH]C(=O)O: N=C=NC[CH-]C(=O)O, 215.5
- N=C=NCCC([O])=O: N=C=NCCC(=O)[O-], 362.1